Computed conformers (gas phase, atoms numbered as in the SMILES, hydrogens last, ±0.004 eV)

**C#C[C@@H]1CN[C@@H](C(N)=O)[C@H](Cl)C[C@H]1OC(F)(F)F**

conformer  shape                                                                                                           ΔE (eV)
1          N5-C6-C7-N8 169°; C6-C7-N8-H25 5°; C12-C13-O14-C15 -102°; C13-O14-C15-F16 -61°; hydrogen bond N5-H···O9 2.05 Å  0.000
2          N5-C6-C7-N8 169°; C6-C7-N8-H25 174°; C12-C13-O14-C15 -128°; C13-O14-C15-F16 -178°                               0.073
3          N5-C6-C7-N8 -30°; C6-C7-N8-H25 -2°; C12-C13-O14-C15 -102°; C13-O14-C15-F16 178°                                 0.131
4          N5-C6-C7-N8 -145°; C6-C7-N8-H25 14°; C12-C13-O14-C15 -102°; C13-O14-C15-F16 59°                                 0.143

**C#C[C@@H]1CN[C@H](C(N)=O)[C@@H](Cl)C[C@@H]1OC(F)(F)F**

conformer  shape                                                                                                           ΔE (eV)
1          N5-C6-C7-N8 23°; C6-C7-N8-H25 0°; C12-C13-O14-C15 105°; C13-O14-C15-F16 61°                                     0.000
2          N5-C6-C7-N8 -167°; C6-C7-N8-H25 -174°; C12-C13-O14-C15 101°; C13-O14-C15-F16 -59°                               0.011
3          N5-C6-C7-N8 -170°; C6-C7-N8-H25 -8°; C12-C13-O14-C15 100°; C13-O14-C15-F16 62°; hydrogen bond N5-H···O9 2.13 Å  0.097

**CP(C)OC(=O)c1cc(Cl)c(CCO)cn1**

conformer  shape                                                                                           ΔE (eV)
1          C1-P2-O4-C5 179°; P2-O4-C5-O6 -9°; O4-C5-C7-C8 -177°; C9-C11-C12-C13 83°; C11-C12-C13-O14 65°   0.000
2          C1-P2-O4-C5 78°; P2-O4-C5-O6 -7°; O4-C5-C7-C8 -177°; C9-C11-C12-C13 82°; C11-C12-C13-O14 -179°  0.018
3          C1-P2-O4-C5 77°; P2-O4-C5-O6 -6°; O4-C5-C7-C8 -176°; C9-C11-C12-C13 -79°; C11-C12-C13-O14 -61°  0.032
4          C1-P2-O4-C5 78°; P2-O4-C5-O6 -8°; O4-C5-C7-C8 -177°; C9-C11-C12-C13 93°; C11-C12-C13-O14 -55°   0.035
5          C1-P2-O4-C5 76°; P2-O4-C5-O6 -8°; O4-C5-C7-C8 -5°; C9-C11-C12-C13 82°; C11-C12-C13-O14 65°      0.050

**CCc1c(C(=O)c2cc(C(C)(C)C)[nH]n2)ccc(C)c1/C(Br)=C/S**

conformer  shape                                                                                           ΔE (eV)
1          C1-C2-C3-C4 94°; C3-C4-C5-O6 -41°; C4-C5-C7-C8 169°; C8-C9-C10-C11 -1°; C18-C20-C21-Br22 90°    0.000
2          C1-C2-C3-C4 93°; C3-C4-C5-O6 -42°; C4-C5-C7-C8 174°; C8-C9-C10-C11 8°; C18-C20-C21-Br22 90°     0.002
3          C1-C2-C3-C4 -70°; C3-C4-C5-O6 -49°; C4-C5-C7-C8 173°; C8-C9-C10-C11 -5°; C18-C20-C21-Br22 91°   0.018
4          C1-C2-C3-C4 76°; C3-C4-C5-O6 49°; C4-C5-C7-C8 -172°; C8-C9-C10-C11 138°; C18-C20-C21-Br22 89°   0.019
5          C1-C2-C3-C4 70°; C3-C4-C5-O6 48°; C4-C5-C7-C8 -175°; C8-C9-C10-C11 -44°; C18-C20-C21-Br22 -91°  0.030

**CCc1c(C(=O)c2cc(C(C)(C)C)[nH]n2)ccc(C)c1/C(Br)=C\S**

conformer  shape                                                                                             ΔE (eV)
1          C1-C2-C3-C4 95°; C3-C4-C5-O6 -44°; C4-C5-C7-C8 173°; C8-C9-C10-C11 -2°; C18-C20-C21-Br22 96°      0.000
2          C1-C2-C3-C4 71°; C3-C4-C5-O6 48°; C4-C5-C7-C8 -173°; C8-C9-C10-C11 126°; C18-C20-C21-Br22 -92°    0.015
3          C1-C2-C3-C4 95°; C3-C4-C5-O6 -44°; C4-C5-C7-C8 171°; C8-C9-C10-C11 114°; C18-C20-C21-Br22 -82°    0.016
4          C1-C2-C3-C4 82°; C3-C4-C5-O6 -116°; C4-C5-C7-C8 -176°; C8-C9-C10-C11 125°; C18-C20-C21-Br22 -82°  0.021
5          C1-C2-C3-C4 74°; C3-C4-C5-O6 50°; C4-C5-C7-C8 -174°; C8-C9-C10-C11 39°; C18-C20-C21-Br22 95°      0.024

**C[C@@H](c1ccccc1)C1([C@@H](NN)C(=O)c2nnno2)CCC1**

conformer  shape                                                                                                   ΔE (eV)
1          C1-C2-C3-C4 -141°; C1-C2-C9-C10 60°; C2-C9-C10-N11 58°; C9-C10-N11-N12 178°; C10-N11-N12-H34 -105°      0.000
2          C1-C2-C3-C4 -172°; C1-C2-C9-C10 -61°; C2-C9-C10-N11 -172°; C9-C10-N11-N12 -177°; C10-N11-N12-H34 -101°  0.027
3          C1-C2-C3-C4 28°; C1-C2-C9-C10 -53°; C2-C9-C10-N11 -176°; C9-C10-N11-N12 -164°; C10-N11-N12-H34 -34°     0.028
4          C1-C2-C3-C4 -163°; C1-C2-C9-C10 -70°; C2-C9-C10-N11 171°; C9-C10-N11-N12 179°; C10-N11-N12-H34 83°      0.058
5          C1-C2-C3-C4 55°; C1-C2-C9-C10 172°; C2-C9-C10-N11 -66°; C9-C10-N11-N12 -158°; C10-N11-N12-H34 -83°      0.076